## Heats of reaction (computed, isolated molecules, 298.15 K, ±0.6 kcal/mol)

reaction: heat of reaction (kcal/mol)
- OCCn1cc(O)nn1 + ClCl → OCCn1nnc(O)c1Cl + Cl: -25.3
- OCCn1cc(O)nn1 → C=Cn1cc(O)nn1 + O: 8.3